Calculated tautomers (gas phase, 298.15 K, from a machine-learned potential, ±0.4 kcal/mol):

tautomer A,tautomer B,ΔH (A to B) (kcal/mol),ΔG (A to B) (kcal/mol)
CC(=O)OC=CC1CC1,C=C(O)OC=CC1CC1,27.0,27.6
CC(=O)OC=CN(C)C,C=C(O)OC=CN(C)C,25.6,26.3
CC(=O)OC=C[N+](=O)[O-],C=C(O)OC=C=[N+]([O-])O,63.7,64.6
CC(=O)OC=C[N+](=O)[O-],CC(=O)OC=C=[N+]([O-])O,38.8,38.0
CC(=O)OC=C[N+](=O)[O-],C=C(O)OC=C[N+](=O)[O-],25.7,26.2
CC(C)(C)C=CCC(=O)O,CC(C)(C)C=CC=C(O)O,20.8,20.5